**Calculated conformers (isolated molecules, atoms numbered as in the SMILES, hydrogens last, machine-learned potential, ±0.1 kcal/mol)**

CO[C@@H]1CCC[C@H](O[C@@H](CS(N)(=O)=O)P(C)C)CN1

{"conformer": "1", "shape": "C1-O2-C3-C4 -170°; C6-C7-O8-C9 147°; C7-O8-C9-C10 148°; O8-C9-C10-S11 -62°; C9-C10-S11-N12 79°", "delta_e_kcal_per_mol": 0.00}
{"conformer": "2", "shape": "C1-O2-C3-C4 -66°; C6-C7-O8-C9 67°; C7-O8-C9-C10 74°; O8-C9-C10-S11 -113°; C9-C10-S11-N12 -177°", "delta_e_kcal_per_mol": 3.12}
{"conformer": "3", "shape": "C1-O2-C3-C4 -74°; C6-C7-O8-C9 172°; C7-O8-C9-C10 97°; O8-C9-C10-S11 54°; C9-C10-S11-N12 -51°; hydrogen bond N12-H···N19 2.23 Å", "delta_e_kcal_per_mol": 4.29}
{"conformer": "4", "shape": "C1-O2-C3-C4 -167°; C6-C7-O8-C9 67°; C7-O8-C9-C10 79°; O8-C9-C10-S11 -132°; C9-C10-S11-N12 66°", "delta_e_kcal_per_mol": 4.67}
{"conformer": "5", "shape": "C1-O2-C3-C4 -165°; C6-C7-O8-C9 174°; C7-O8-C9-C10 174°; O8-C9-C10-S11 -54°; C9-C10-S11-N12 -45°; hydrogen bond N12-H···O2 2.11 Å", "delta_e_kcal_per_mol": 4.98}

CO[C@@H](F)CP(C)C

{"conformer": "1", "shape": "C1-O2-C3-F4 67°; O2-C3-C5-P6 65°; C3-C5-P6-C7 170°", "delta_e_kcal_per_mol": 0.00}
{"conformer": "2", "shape": "C1-O2-C3-F4 67°; O2-C3-C5-P6 179°; C3-C5-P6-C7 -173°", "delta_e_kcal_per_mol": 0.55}
{"conformer": "3", "shape": "C1-O2-C3-F4 69°; O2-C3-C5-P6 73°; C3-C5-P6-C7 80°", "delta_e_kcal_per_mol": 1.69}
{"conformer": "4", "shape": "C1-O2-C3-F4 66°; O2-C3-C5-P6 78°; C3-C5-P6-C7 55°", "delta_e_kcal_per_mol": 1.97}
{"conformer": "5", "shape": "C1-O2-C3-F4 65°; O2-C3-C5-P6 174°; C3-C5-P6-C7 -79°", "delta_e_kcal_per_mol": 2.03}

CP(C)[C@@]1(/C=N/c2c[nH]nn2)CC[C@@H](O[C@@H](F)C(F)(F)F)C[C@H]1N

{"conformer": "1", "shape": "C1-P2-C4-C5 -74°; P2-C4-C5-N6 -111°; C5-N6-C7-C8 166°; C13-C14-O15-C16 -84°; C14-O15-C16-F17 81°; P2 on C4 axial; C5 on C4 equatorial; O15 on C14 equatorial; N24 on C23 equatorial; hydrogen bond N24-H···N6 2.30 Å", "delta_e_kcal_per_mol": 0.00}
{"conformer": "2", "shape": "C1-P2-C4-C5 28°; P2-C4-C5-N6 100°; C5-N6-C7-C8 -171°; C13-C14-O15-C16 -68°; C14-O15-C16-F17 89°; P2 on C4 axial; C5 on C4 equatorial; O15 on C14 equatorial; N24 on C23 equatorial", "delta_e_kcal_per_mol": 0.58}
{"conformer": "3", "shape": "C1-P2-C4-C5 -61°; P2-C4-C5-N6 96°; C5-N6-C7-C8 -166°; C13-C14-O15-C16 -116°; C14-O15-C16-F17 -52°; P2 on C4 equatorial; C5 on C4 axial; O15 on C14 axial; N24 on C23 axial; hydrogen bond N24-H···O15 2.13 Å", "delta_e_kcal_per_mol": 1.04}
{"conformer": "4", "shape": "C1-P2-C4-C5 26°; P2-C4-C5-N6 97°; C5-N6-C7-C8 -163°; C13-C14-O15-C16 -170°; C14-O15-C16-F17 -72°; P2 on C4 axial; C5 on C4 equatorial; O15 on C14 equatorial; N24 on C23 equatorial", "delta_e_kcal_per_mol": 2.12}
{"conformer": "5", "shape": "C1-P2-C4-C5 -37°; P2-C4-C5-N6 -101°; C5-N6-C7-C8 164°; C13-C14-O15-C16 -154°; C14-O15-C16-F17 80°; P2 on C4 axial; C5 on C4 equatorial; O15 on C14 equatorial; N24 on C23 equatorial; hydrogen bond N24-H···N6 2.24 Å", "delta_e_kcal_per_mol": 3.81}